Reaction enthalpies from bond strengths (computed, isolated molecules, 298.15 K, bond dissociation enthalpies in kJ/mol, machine-learned potential, ±1.9 kJ/mol):

C#CCCC(C)F + Cl (hydrogen chloride) → C#CCCl (chloromethylacetylene) + CC(C)F
Broken: C-C in C#CCCC(C)F 336.0, Cl-H in Cl (hydrogen chloride) 431.1
Formed: C-Cl in C#CCCl (chloromethylacetylene) 291.3, C-H in CC(C)F 431.8
ΔH = 767.1 - 723.1 = 44.0 kJ/mol